Bond dissociation enthalpies (computed, gas phase, 298.15 K, some bonds left out, from a machine-learned potential, ±0.5 kcal/mol)

COCN(Cc1ccccc1)C(=O)O

| bond | radicals formed | bond dissociation enthalpy (kcal/mol) |
| --- | --- | --- |
| C-H | COCN(Cc1cc[c]cc1)C(=O)O + [H] (hydrogen atom) | 112.8 |
| C-H | COCN(Cc1[c]cccc1)C(=O)O + [H] (hydrogen atom) | 112.7 |
| C-H | COCN(Cc1c[c]ccc1)C(=O)O + [H] (hydrogen atom) | 112.6 |
| O-H | COCN(Cc1ccccc1)C([O])=O + [H] (hydrogen atom) | 108.1 |
| C-O | COCN([C]=O)Cc1ccccc1 + [OH] (hydroxyl radical) | 107.5 |
| C-N | COC[N]Cc1ccccc1 + O=[C]O | 99.6 |
| C-C | [CH2]N(COC)C(=O)O + [c]1ccccc1 (phenyl radical) | 97.4 |
| C-H | [CH2]OCN(Cc1ccccc1)C(=O)O + [H] (hydrogen atom) | 97.2 |
| C-H | CO[CH]N(Cc1ccccc1)C(=O)O + [H] (hydrogen atom) | 96.2 |
| C-N | [CH2]OC + O=C(O)[N]Cc1ccccc1 | 94.0 |
| C-H | COCN([CH]c1ccccc1)C(=O)O + [H] (hydrogen atom) | 88.5 |
| C-O | [CH3] (methyl radical) + [O]CN(Cc1ccccc1)C(=O)O | 84.7 |
| C-O | C[O] (methoxy radical) + [CH2]N(Cc1ccccc1)C(=O)O | 83.4 |
| C-N | COC[N]C(=O)O + [CH2]c1ccccc1 (benzyl radical) | 81.6 |

CON(CC(=O)O)C(=O)O

| bond | radicals formed | bond dissociation enthalpy (kcal/mol) |
| --- | --- | --- |
| O-H | CON(CC([O])=O)C(=O)O + [H] (hydrogen atom) | 110.6 |
| O-H | CON(CC(=O)O)C([O])=O + [H] (hydrogen atom) | 109.7 |
| C-O | CON(C[C]=O)C(=O)O + [OH] (hydroxyl radical) | 109.4 |
| C-O | CON([C]=O)CC(=O)O + [OH] (hydroxyl radical) | 107.4 |
| C-H | [CH2]ON(CC(=O)O)C(=O)O + [H] (hydrogen atom) | 99.2 |
| C-H | CON([CH]C(=O)O)C(=O)O + [H] (hydrogen atom) | 89.3 |
| C-C | [CH2]N(OC)C(=O)O + O=[C]O | 86.1 |
| C-N | CO[N]CC(=O)O + O=[C]O | 77.2 |
| C-N | CO[N]C(=O)O + [CH2]C(=O)O | 68.1 |
| N-O | C[O] (methoxy radical) + O=C(O)C[N]C(=O)O | 59.0 |
| C-O | [CH3] (methyl radical) + [O]N(CC(=O)O)C(=O)O | 54.7 |

COc1ccc(N([SiH3])C(=O)O)cc1

| bond | radicals formed | bond dissociation enthalpy (kcal/mol) |
| --- | --- | --- |
| C-H | COc1c[c]c(N([SiH3])C(=O)O)cc1 + [H] (hydrogen atom) | 113.8 |
| C-H | COc1[c]cc(N([SiH3])C(=O)O)cc1 + [H] (hydrogen atom) | 113.5 |
| C-N | COc1cc[c]cc1 + O=C(O)[N][SiH3] | 109.4 |
| O-H | COc1ccc(N([SiH3])C([O])=O)cc1 + [H] (hydrogen atom) | 108.9 |
| C-O | COc1ccc(N([SiH3])[C]=O)cc1 + [OH] (hydroxyl radical) | 108.8 |
| C-O | C[O] (methoxy radical) + O=C(O)N([SiH3])c1cc[c]cc1 | 102.1 |
| C-H | [CH2]Oc1ccc(N([SiH3])C(=O)O)cc1 + [H] (hydrogen atom) | 97.8 |
| Si-H | COc1ccc(N([SiH2])C(=O)O)cc1 + [H] (hydrogen atom) | 92.2 |
| N-Si | COc1ccc([N]C(=O)O)cc1 + [SiH3] | 91.2 |
| C-N | COc1ccc([N][SiH3])cc1 + O=[C]O | 88.0 |
| C-O | [CH3] (methyl radical) + [O]c1ccc(N([SiH3])C(=O)O)cc1 | 64.1 |

COc1ccc(NC(=O)O)cc1

| bond | radicals formed | bond dissociation enthalpy (kcal/mol) |
| --- | --- | --- |
| C-H | COc1c[c]c(NC(=O)O)cc1 + [H] (hydrogen atom) | 113.1 |
| C-H | COc1[c]cc(NC(=O)O)cc1 + [H] (hydrogen atom) | 112.6 |
| C-N | COc1cc[c]cc1 + [NH]C(=O)O | 111.6 |
| O-H | COc1ccc(NC([O])=O)cc1 + [H] (hydrogen atom) | 110.5 |
| C-O | COc1ccc(N[C]=O)cc1 + [OH] (hydroxyl radical) | 108.9 |
| C-O | C[O] (methoxy radical) + O=C(O)Nc1cc[c]cc1 | 101.8 |
| C-H | [CH2]Oc1ccc(NC(=O)O)cc1 + [H] (hydrogen atom) | 97.5 |
| N-H | COc1ccc([N]C(=O)O)cc1 + [H] (hydrogen atom) | 95.2 |
| C-N | COc1ccc([NH])cc1 + O=[C]O | 86.4 |
| C-O | [CH3] (methyl radical) + [O]c1ccc(NC(=O)O)cc1 | 61.7 |

CP(C)N(CO)C(=O)O

| bond | radicals formed | bond dissociation enthalpy (kcal/mol) |
| --- | --- | --- |
| C-O | CP(C)N([C]=O)CO + [OH] (hydroxyl radical) | 107.2 |
| O-H | CP(C)N(C[O])C(=O)O + [H] (hydrogen atom) | 106.6 |
| C-H | [CH2]P(C)N(CO)C(=O)O + [H] (hydrogen atom) | 98.4 |
| C-H | CP(C)N([CH]O)C(=O)O + [H] (hydrogen atom) | 95.2 |
| C-O | [CH2]N(C(=O)O)P(C)C + [OH] (hydroxyl radical) | 93.6 |
| C-N | CP(C)[N]CO + O=[C]O | 91.4 |
| N-P | C[P]C + O=C(O)[N]CO | 84.9 |
| C-N | CP(C)[N]C(=O)O + [CH2]O | 77.7 |
| C-P | [CH3] (methyl radical) + C[P]N(CO)C(=O)O | 73.4 |

CS(=O)(=O)N(C(=O)O)[N+](=O)[O-]

| bond | radicals formed | bond dissociation enthalpy (kcal/mol) |
| --- | --- | --- |
| O-H | CS(=O)(=O)N(C([O])=O)[N+](=O)[O-] + [H] (hydrogen atom) | 113.1 |
| C-O | CS(=O)(=O)N([C]=O)[N+](=O)[O-] + [OH] (hydroxyl radical) | 106.9 |
| C-H | [CH2]S(=O)(=O)N(C(=O)O)[N+](=O)[O-] + [H] (hydrogen atom) | 104.8 |
| C-N | CS(=O)(=O)[N][N+](=O)[O-] + O=[C]O | 87.0 |
| C-S | [CH3] (methyl radical) + O=C(O)N([N+](=O)[O-])[S](=O)=O | 78.3 |
| N-S | C[S](=O)=O + O=C(O)[N][N+](=O)[O-] | 65.0 |
| N-N | CS(=O)(=O)[N]C(=O)O + O=[N+][O-] | 37.6 |